## Acidities (computed, gas phase, 298.15 K, from a machine-learned potential, ±2 kJ/mol)

### OCc1cccc(C(F)(F)F)c1

ion formed: atom | deprotonation enthalpy (kJ/mol)
[O-]Cc1cccc(C(F)(F)F)c1: O | 1514.5

### OCc1cccc(C2CCC2)c1

[O-]Cc1cccc(C2CCC2)c1: O | 1545.8

### OCc1cccc(CCl)c1

[O-]Cc1cccc(CCl)c1: O | 1529.2

### Oc1cccc(C(F)(F)F)c1

[O-]c1cccc(C(F)(F)F)c1: O | 1419.3